# Enthalpies of homolysis, computed (isolated molecules, 298.15 K, ±0.5 kcal/mol)

## C=CCCCCC(C)C

bond  radicals formed          enthalpy of homolysis (kcal/mol)
C-H   [CH]=CCCCCC(C)C + [H]    111.1
C-H   C=[C]CCCCC(C)C + [H]     107.6
C-H   [CH2]C(C)CCCCC=C + [H]   101.7
C-C   [CH]=C + [CH2]CCCC(C)C   100.2
C-H   C=CC[CH]CCC(C)C + [H]    99.2
C-H   C=CCCC[CH]C(C)C + [H]    99.0
C-H   C=CCC[CH]CC(C)C + [H]    98.5
C-H   C=CCCCC[C](C)C + [H]     96.7
C-C   [CH2]CC=C + [CH2]CC(C)C  89.0
C-C   [CH2]CCC=C + [CH2]C(C)C  88.7
C-C   C=CCCCC[CH]C + [CH3]     87.9
C-C   [CH2]CCCC=C + C[CH]C     87.1
C-H   C=C[CH]CCCC(C)C + [H]    85.2
C-C   [CH2]C=C + [CH2]CCC(C)C  74.5

## C=CCCCCC1CO1

bond  radicals formed          enthalpy of homolysis (kcal/mol)
C-H   [CH]=CCCCCC1CO1 + [H]    111.0
C-H   C=[C]CCCCC1CO1 + [H]     107.5
C-H   C=CCCCCC1[CH]O1 + [H]    103.6
C-H   C=CCCCC[C]1CO1 + [H]     102.6
C-C   [CH]=C + [CH2]CCCC1CO1   100.2
C-H   C=CC[CH]CCC1CO1 + [H]    99.2
C-H   C=CCC[CH]CC1CO1 + [H]    99.1
C-H   C=CCCC[CH]C1CO1 + [H]    97.2
C-C   [CH2]CCCC=C + [CH]1CO1   96.1
C-C   [CH2]CC=C + [CH2]CC1CO1  89.5
C-C   [CH2]CCC=C + [CH2]C1CO1  87.2
C-H   C=C[CH]CCCC1CO1 + [H]    85.1
C-C   [CH2]C=C + [CH2]CCC1CO1  74.5

## C=CCCCCC=O

bond  radicals formed        enthalpy of homolysis (kcal/mol)
C-H   [CH]=CCCCCC=O + [H]    111.1
C-H   C=[C]CCCCC=O + [H]     107.4
C-C   [CH]=C + [CH2]CCCC=O   100.4
C-H   C=CC[CH]CCC=O + [H]    99.2
C-H   C=CCC[CH]CC=O + [H]    98.9
C-H   C=CCCC[CH]C=O + [H]    90.4
C-H   C=CCCCC[C]=O + [H]     89.2
C-C   [CH2]CC=C + [CH2]CC=O  89.2
C-H   C=C[CH]CCCC=O + [H]    84.7
C-C   [CH2]CCCC=C + [CH]=O   83.8
C-C   [CH2]CCC=C + [CH2]C=O  82.8
C-C   [CH2]C=C + [CH2]CCC=O  74.6

## C=CCCCCCC

bond  radicals formed       enthalpy of homolysis (kcal/mol)
C-H   [CH]=CCCCCCC + [H]    111.1
C-H   C=[C]CCCCCC + [H]     107.8
C-H   [CH2]CCCCCC=C + [H]   101.4
C-C   [CH]=C + [CH2]CCCCC   100.2
C-H   C=CC[CH]CCCC + [H]    99.3
C-H   C=CCC[CH]CCC + [H]    99.0
C-H   C=CCCC[CH]CC + [H]    98.7
C-H   C=CCCCC[CH]C + [H]    98.7
C-C   [CH2]CCCCC=C + [CH3]  89.4
C-C   [CH2]CC=C + [CH2]CCC  89.0
C-C   [CH2]CCC=C + [CH2]CC  88.9
C-C   [CH2]CCCC=C + [CH2]C  88.5
C-H   C=C[CH]CCCCC + [H]    86.1
C-C   [CH2]C=C + [CH2]CCCC  74.5

## C=CCCCCCC(C)=O

bond  radicals formed            enthalpy of homolysis (kcal/mol)
C-H   [CH]=CCCCCCC(C)=O + [H]    111.4
C-H   C=[C]CCCCCC(C)=O + [H]     107.5
C-C   [CH]=C + [CH2]CCCCC(C)=O   100.3
C-H   C=CC[CH]CCCC(C)=O + [H]    99.3
C-H   C=CCCC[CH]CC(C)=O + [H]    99.1
C-H   C=CCC[CH]CCC(C)=O + [H]    98.9
C-H   [CH2]C(=O)CCCCCC=C + [H]   96.7
C-H   C=CCCCC[CH]C(C)=O + [H]    91.8
C-C   [CH2]CC=C + [CH2]CCC(C)=O  89.3
C-C   [CH2]CCC=C + [CH2]CC(C)=O  89.2
C-H   C=C[CH]CCCCC(C)=O + [H]    85.3
C-C   C=CCCCCC[C]=O + [CH3]      84.4
C-C   [CH2]CCCC=C + [CH2]C(C)=O  84.0
C-C   [CH2]CCCCC=C + C[C]=O      83.8
C-C   [CH2]C=C + [CH2]CCCC(C)=O  74.4

## C=CCCCCCCO

bond  radicals formed        enthalpy of homolysis (kcal/mol)
C-H   [CH]=CCCCCCCO + [H]    111.6
C-H   C=[C]CCCCCCO + [H]     107.6
O-H   C=CCCCCCC[O] + [H]     105.1
C-C   [CH]=C + [CH2]CCCCCO   100.8
C-H   C=CCCCC[CH]CO + [H]    100.1
C-H   C=CC[CH]CCCCO + [H]    98.9
C-H   C=CCCC[CH]CCO + [H]    97.8
C-H   C=CCC[CH]CCCO + [H]    97.8
C-H   C=CCCCCC[CH]O + [H]    95.9
C-O   [CH2]CCCCCC=C + [OH]   94.6
C-C   [CH2]CC=C + [CH2]CCCO  89.8
C-C   [CH2]CCCC=C + [CH2]CO  89.6
C-C   [CH2]CCC=C + [CH2]CCO  89.5
C-C   [CH2]CCCCC=C + [CH2]O  86.7
C-H   C=C[CH]CCCCCO + [H]    86.7
C-C   [CH2]C=C + [CH2]CCCCO  75.0

## C=CCCCCS

bond  radicals formed      enthalpy of homolysis (kcal/mol)
C-H   [CH]=CCCCCS + [H]    111.1
C-H   C=[C]CCCCS + [H]     107.7
C-C   [CH]=C + [CH2]CCCS   100.1
C-H   C=CC[CH]CCS + [H]    98.9
C-H   C=CCC[CH]CS + [H]    97.6
C-H   C=CCCC[CH]S + [H]    93.6
C-C   [CH2]CC=C + [CH2]CS  88.3
S-H   C=CCCCC[S] + [H]     86.7
C-H   C=C[CH]CCCS + [H]    85.1
C-C   [CH2]CCC=C + [CH2]S  83.2
C-S   [CH2]CCCC=C + [SH]   74.6
C-C   [CH2]C=C + [CH2]CCS  74.4

## C=CCCCO

bond  radicals formed     enthalpy of homolysis (kcal/mol)
C-H   [CH]=CCCCO + [H]    111.1
C-H   C=[C]CCCO + [H]     107.9
O-H   C=CCCC[O] + [H]     105.0
C-C   [CH]=C + [CH2]CCO   100.8
C-H   C=CC[CH]CO + [H]    99.8
C-O   [CH2]CCC=C + [OH]   94.7
C-H   C=CCC[CH]O + [H]    94.5
C-C   [CH2]CC=C + [CH2]O  87.0
C-H   C=C[CH]CCO + [H]    86.0
C-C   [CH2]C=C + [CH2]CO  75.3